# Calculated bond strengths (isolated molecules, 298.15 K, ±2 kJ/mol)

## N#Cc1nccnc1N

bond: radicals formed; bond dissociation enthalpy (kJ/mol)
- C-C: [C]#N + Nc1[c]nccn1; 527
- C-N: N#Cc1[c]nccn1 + [NH2]; 459
- C-H: N#Cc1n[c]cnc1N + [H]; 461
- C-H: N#Cc1nc[c]nc1N + [H]; 452
- N-H: N#Cc1nccnc1[NH] + [H]; 418

## N#Cc1nccnn1

- C-C: [C]#N + [c]1nccnn1; 520
- C-H: N#Cc1n[c]cnn1 + [H]; 446
- C-H: N#Cc1nc[c]nn1 + [H]; 462

## N#Cc1ncnc(C(=O)OC(O)c2nnsn2)n1

- C-C: [C]#N + O=C(OC(O)c1nnsn1)c1n[c]ncn1; 509
- C-C: N#Cc1n[c]ncn1 + O=[C]OC(O)c1nnsn1; 402
- C-O: N#Cc1ncnc([C]=O)n1 + [O]C(O)c1nnsn1; 409
- C-O: N#Cc1ncnc(C([O])=O)n1 + O[CH]c1nnsn1; 315
- C-O: N#Cc1ncnc(C(=O)O[CH]c2nnsn2)n1 + [OH]; 385
- C-C: N#Cc1ncnc(C(=O)O[CH]O)n1 + [c]1nnsn1; 433
- C-H: N#Cc1n[c]nc(C(=O)OC(O)c2nnsn2)n1 + [H]; 460
- C-H: N#Cc1ncnc(C(=O)O[C](O)c2nnsn2)n1 + [H]; 370
- O-H: N#Cc1ncnc(C(=O)OC([O])c2nnsn2)n1 + [H]; 463

## N#Cc1ncnc(Cc2ccn(C(=O)Nc3cc(Cl)ccn3)c2)n1

- C-C: [C]#N + O=C(Nc1cc(Cl)ccn1)n1ccc(Cc2n[c]ncn2)c1; 513
- C-C: N#Cc1n[c]ncn1 + [CH2]c1ccn(C(=O)Nc2cc(Cl)ccn2)c1; 386
- C-C: [CH2]c1ncnc(C#N)n1 + O=C(Nc1cc(Cl)ccn1)n1c[c]cc1; 422
- C-N: N#Cc1ncnc(CC2=C[N]C=C2)n1 + O=[C]Nc1cc(Cl)ccn1; 352
- C-N: N#Cc1ncnc(Cc2ccn([C]=O)c2)n1 + [NH]c1cc(Cl)ccn1; 374
- C-N: N#Cc1ncnc(Cc2ccn(C([NH])=O)c2)n1 + Clc1c[c]ncc1; 455
- C-Cl: N#Cc1ncnc(Cc2ccn(C(=O)Nc3c[c]ccn3)c2)n1 + [Cl]; 403
- C-H: N#Cc1n[c]nc(Cc2ccn(C(=O)Nc3cc(Cl)ccn3)c2)n1 + [H]; 456
- C-H: N#Cc1ncnc([CH]c2ccn(C(=O)Nc3cc(Cl)ccn3)c2)n1 + [H]; 330
- C-H: N#Cc1ncnc(Cc2[c]cn(C(=O)Nc3cc(Cl)ccn3)c2)n1 + [H]; 503
- C-H: N#Cc1ncnc(Cc2c[c]n(C(=O)Nc3cc(Cl)ccn3)c2)n1 + [H]; 496
- N-H: N#Cc1ncnc(Cc2ccn(C(=O)[N]c3cc(Cl)ccn3)c2)n1 + [H]; 428
- C-H: N#Cc1ncnc(Cc2ccn(C(=O)Nc3[c]c(Cl)ccn3)c2)n1 + [H]; 485
- C-H: N#Cc1ncnc(Cc2ccn(C(=O)Nc3cc(Cl)[c]cn3)c2)n1 + [H]; 487
- C-H: N#Cc1ncnc(Cc2ccn(C(=O)Nc3cc(Cl)c[c]n3)c2)n1 + [H]; 455
- C-H: N#Cc1ncnc(Cc2[c]n(C(=O)Nc3cc(Cl)ccn3)cc2)n1 + [H]; 499